Distorted molecules: computed positions (Å), relaxed positions (Å), forces (kJ/mol/Å, ±0.9) and work on the way back, half of force times distance (kJ/mol); atoms in the order of the SMILES, hydrogens last

**CN(C)CN(C)/C=C\c1ccc(F)cc1**

atom x y z x0 y0 z0 Fx Fy Fz work
C1 -1.014 -1.899 -2.448 -1.014 -1.899 -2.448 -2.3 3.5 2.1 0.0
N2 -1.298 -0.521 -2.808 -1.298 -0.521 -2.808 -23.2 -25.0 -27.5 0.0
C3 -2.446 -0.023 -2.074 -2.446 -0.023 -2.074 3.8 -2.9 -3.4 0.0
C4 -0.141 0.334 -2.663 -0.141 0.334 -2.663 -107.9 85.2 -104.4 0.0
N5 0.288 0.581 -1.362 0.392 0.502 -1.323 507.4 -469.4 195.0 48.7
C6 0.004 1.664 -0.554 0.004 1.664 -0.554 -115.1 177.0 25.3 0.0
C7 1.442 -0.295 -0.929 1.442 -0.295 -0.929 -199.5 142.9 -49.3 0.0
C8 1.931 -0.511 0.311 1.931 -0.511 0.311 -35.4 19.4 -29.0 0.0
C9 1.330 -0.157 1.602 1.330 -0.157 1.602 -1.9 1.2 14.2 0.0
C10 -0.045 -0.278 1.831 -0.045 -0.278 1.831 -1.4 -0.6 -4.5 0.0
C11 -0.602 0.008 3.071 -0.602 0.008 3.071 2.8 0.6 4.1 0.0
C12 0.234 0.413 4.095 0.234 0.413 4.095 -3.2 0.2 -0.3 0.0
F13 -0.297 0.698 5.298 -0.297 0.698 5.298 2.6 -1.8 -4.7 0.0
C14 1.602 0.525 3.923 1.602 0.525 3.923 -1.1 1.0 -1.9 0.0
C15 2.140 0.233 2.676 2.140 0.233 2.676 -0.9 -1.3 -1.8 0.0
H16 -1.878 -2.517 -2.687 -1.878 -2.517 -2.687 1.4 0.1 0.4 0.0
H17 -0.786 -2.023 -1.380 -0.786 -2.023 -1.380 0.2 -1.1 1.4 0.0
H18 -0.162 -2.260 -3.023 -0.162 -2.260 -3.023 0.0 -0.9 -1.0 0.0
H19 -2.310 -0.074 -0.984 -2.310 -0.074 -0.984 0.4 0.7 0.6 0.0
H20 -3.324 -0.615 -2.333 -3.324 -0.615 -2.333 1.6 0.6 0.8 0.0
H21 -2.637 1.014 -2.350 -2.637 1.014 -2.350 0.0 0.4 0.1 0.0
H22 0.650 -0.081 -3.291 0.650 -0.081 -3.291 6.6 1.8 17.5 0.0
H23 -0.411 1.320 -3.044 -0.411 1.320 -3.044 -17.2 1.2 -49.3 0.0
H24 -0.822 1.479 0.136 -0.822 1.479 0.136 -5.6 17.4 14.5 0.0
H25 -0.297 2.454 -1.242 -0.297 2.454 -1.242 -15.6 46.4 24.1 0.0
H26 0.854 2.011 0.032 0.854 2.011 0.032 11.9 -12.4 -11.2 0.0
H27 1.944 -0.781 -1.760 1.944 -0.781 -1.760 -14.3 17.9 -7.6 0.0
H28 2.864 -1.058 0.354 2.864 -1.058 0.354 1.2 -1.9 -2.9 0.0
H29 -0.684 -0.626 1.030 -0.684 -0.626 1.030 1.0 0.0 -1.1 0.0
H30 -1.662 -0.090 3.254 -1.662 -0.090 3.254 0.1 0.2 -1.0 0.0
H31 2.222 0.836 4.751 2.222 0.836 4.751 1.1 0.0 0.3 0.0
H32 3.208 0.315 2.528 3.208 0.315 2.528 2.4 0.2 0.2 0.0

Sum of the work: 48.7 kJ/mol. Energy above the relaxed shape: 52.3 kJ/mol

**C=C[C@@H](Cl)[S@](C)=O**

atom x y z x0 y0 z0 Fx Fy Fz work
C1 -1.382 2.072 0.976 -1.467 2.090 0.923 -479.4 -71.2 -811.2 41.2
C2 -1.014 1.274 -0.082 -1.013 1.278 -0.027 125.3 52.1 286.7 8.1
C3 0.275 0.408 0.082 0.214 0.435 0.056 -268.1 93.9 -119.8 11.0
Cl4 1.051 0.578 1.599 1.100 0.578 1.582 57.4 8.7 75.3 0.8
S5 -0.307 -1.290 -0.112 -0.289 -1.325 -0.166 50.5 -76.2 -338.2 10.9
C6 1.435 -1.959 -0.387 1.362 -1.988 -0.403 -394.3 -247.8 38.2 17.7
O7 -0.956 -1.355 -1.542 -0.939 -1.362 -1.496 120.1 25.3 295.5 7.7
H8 -0.976 2.234 1.831 -0.947 2.215 1.862 275.7 62.6 491.4 11.0
H9 -2.347 2.636 0.720 -2.375 2.653 0.768 141.5 -63.2 80.9 -0.6
H10 -1.581 1.163 -1.007 -1.546 1.159 -0.962 26.5 7.0 37.8 1.3
H11 0.908 0.647 -0.746 0.904 0.656 -0.759 72.8 -7.8 -34.6 0.0
H12 1.969 -1.875 0.488 1.952 -1.856 0.500 120.7 14.8 178.5 0.2
H13 1.164 -3.017 -0.615 1.229 -3.045 -0.618 60.0 64.4 22.8 1.0
H14 1.862 -1.538 -1.212 1.814 -1.488 -1.258 91.2 137.5 -203.4 5.9

Sum of the work: 116.3 kJ/mol. Energy above the relaxed shape: 113.9 kJ/mol

**CN(C)C(=O)CC(=O)C=O**

atom x y z x0 y0 z0 Fx Fy Fz work
C1 -0.402 2.099 0.150 -0.458 2.101 0.127 -255.5 -144.1 -204.8 9.4
N2 0.465 1.027 0.470 0.490 1.055 0.439 150.4 39.6 53.8 1.6
C3 1.558 1.458 1.440 1.491 1.388 1.433 -272.1 -321.7 106.2 20.0
C4 0.396 -0.236 -0.095 0.444 -0.199 -0.061 201.0 336.1 195.7 14.4
O5 1.219 -1.070 0.191 1.244 -1.074 0.252 81.9 -141.9 37.0 2.4
C6 -0.602 -0.480 -1.085 -0.645 -0.531 -1.068 -377.2 -190.2 -146.0 11.7
C7 -0.478 -1.996 -1.358 -0.518 -2.003 -1.367 2.4 -96.1 -133.2 0.9
O8 -0.220 -2.551 -2.419 -0.239 -2.461 -2.449 -8.9 123.0 59.6 4.7
C9 -0.832 -2.960 -0.251 -0.826 -2.952 -0.219 77.7 -2.3 21.0 0.6
O10 -1.543 -2.625 0.651 -1.552 -2.630 0.690 -63.1 -2.3 64.4 1.5
H11 0.081 2.999 -0.108 0.079 3.013 -0.134 84.4 91.2 -36.9 1.0
H12 -1.092 1.791 -0.716 -1.082 1.824 -0.715 112.6 63.9 100.9 1.7
H13 -1.094 2.297 0.929 -1.099 2.312 0.985 -50.2 32.1 105.0 3.3
H14 2.127 0.527 1.593 2.116 0.520 1.601 21.6 71.3 -2.0 -0.4
H15 1.035 1.691 2.422 1.007 1.678 2.367 67.8 -7.3 -110.3 2.1
H16 2.115 2.283 1.115 2.101 2.221 1.083 69.0 97.3 -76.1 -2.3
H17 -0.507 0.047 -2.054 -0.522 0.028 -1.993 -1.6 -8.4 73.7 2.3
H18 -1.685 -0.371 -0.631 -1.632 -0.334 -0.649 191.0 7.8 -94.8 6.1
H19 -0.388 -3.984 -0.344 -0.397 -3.958 -0.324 -31.4 51.8 -12.9 0.7

Sum of the work: 81.8 kJ/mol. Energy above the relaxed shape: 82.7 kJ/mol

**CC#CCOC(=O)OCCN**

atom x y z x0 y0 z0 Fx Fy Fz work
C1 2.613 -1.458 -3.593 2.620 -1.503 -3.633 -85.4 -23.8 -395.3 8.1
C2 1.594 -0.572 -3.131 1.620 -0.562 -3.139 84.1 -11.8 -74.0 1.3
C3 0.899 0.341 -2.800 0.803 0.218 -2.722 77.4 -188.0 24.5 8.8
C4 -0.066 1.102 -2.211 -0.191 1.161 -2.221 -627.4 203.8 -162.0 46.0
O5 -0.816 0.673 -1.025 -0.873 0.652 -1.063 22.8 -66.2 -93.0 1.8
C6 -0.164 0.804 0.129 -0.192 0.794 0.079 61.2 7.9 -106.5 1.8
O7 0.945 1.347 0.163 0.861 1.357 0.210 -233.7 -135.3 149.3 12.6
O8 -0.987 0.188 1.086 -0.892 0.208 1.045 318.2 174.7 -214.0 21.2
C9 -0.340 0.278 2.357 -0.305 0.324 2.356 238.7 -17.2 -97.6 3.8
C10 -1.187 -0.542 3.157 -1.216 -0.419 3.295 -277.1 171.7 529.5 51.1
N11 -2.667 0.178 3.380 -2.519 0.233 3.340 964.6 602.5 -726.5 102.5
H12 2.217 -2.265 -4.274 2.178 -2.206 -4.337 -5.0 84.5 47.4 1.1
H13 3.381 -0.966 -4.229 3.426 -0.974 -4.135 -30.7 -9.5 85.5 3.4
H14 2.977 -1.999 -2.826 3.048 -2.069 -2.808 176.8 -138.5 255.3 13.4
H15 -1.046 1.281 -3.120 -0.979 1.316 -2.952 264.2 -58.9 269.7 30.5
H16 0.258 2.066 -2.034 0.275 2.112 -1.975 62.3 193.4 46.6 6.4
H17 -0.347 1.328 2.634 -0.244 1.377 2.622 13.3 -7.8 37.8 0.3
H18 0.803 -0.124 2.384 0.695 -0.105 2.335 -258.5 85.7 -47.4 15.9
H19 -1.283 -1.562 2.953 -1.253 -1.471 2.991 -14.2 -129.4 -111.3 -8.2
H20 -0.719 -0.538 4.194 -0.771 -0.376 4.290 -74.7 10.0 -86.8 -1.4
H21 -3.067 -0.324 3.925 -3.130 -0.239 3.992 -601.5 -745.2 840.7 15.4
H22 -3.126 0.106 2.524 -2.959 0.176 2.430 -75.3 -2.7 -171.8 1.7

Sum of the work: 337.6 kJ/mol. Energy above the relaxed shape: 355.2 kJ/mol

**C#CCC[C@@H](C)OC(=O)CCF**

atom x y z x0 y0 z0 Fx Fy Fz work
C1 2.810 -0.183 2.437 2.843 -0.204 2.499 124.0 -29.3 8.8 2.6
C2 1.699 0.219 2.538 1.701 0.180 2.529 6.0 -33.8 -24.8 0.8
C3 0.348 0.569 2.529 0.301 0.599 2.540 -288.3 -37.2 11.2 6.3
C4 -0.674 -0.632 2.084 -0.642 -0.517 2.084 361.4 310.4 -51.0 23.6
C5 -0.346 -1.041 0.717 -0.391 -0.973 0.663 -566.4 118.5 -200.3 22.2
C6 -1.256 -2.129 0.161 -1.298 -2.110 0.247 -182.9 -55.9 528.1 26.0
O7 -0.634 0.208 -0.210 -0.647 0.187 -0.171 -223.2 -124.7 596.7 14.4
C8 -0.112 0.157 -1.315 -0.057 0.194 -1.375 246.1 338.3 -555.5 29.7
O9 0.656 -0.634 -1.769 0.646 -0.690 -1.795 89.3 -222.4 -26.8 6.1
C10 -0.323 1.487 -2.152 -0.391 1.450 -2.132 -416.6 -340.8 126.7 21.7
C11 0.292 1.523 -3.436 0.282 1.470 -3.483 -72.8 -251.3 -341.6 15.1
F12 -0.161 2.667 -4.066 -0.073 2.643 -4.134 31.6 43.0 -25.2 1.7
H13 3.814 -0.450 2.460 3.853 -0.532 2.475 87.6 -30.1 -8.8 2.9
H14 0.056 0.851 3.547 0.030 0.915 3.548 -12.4 19.9 -23.2 0.8
H15 0.187 1.408 1.848 0.179 1.465 1.889 -15.4 -2.6 20.1 0.4
H16 -1.578 -0.166 2.177 -1.673 -0.171 2.167 -260.7 57.6 11.5 12.2
H17 -0.520 -1.408 2.737 -0.528 -1.380 2.741 8.5 -186.7 150.8 -2.3
H18 0.597 -1.219 0.563 0.654 -1.249 0.529 511.3 -102.8 -69.9 17.3
H19 -2.332 -1.778 0.373 -2.343 -1.820 0.356 139.0 -47.1 -67.3 0.8
H20 -1.123 -2.406 -0.820 -1.110 -2.392 -0.786 49.4 -59.0 -192.8 -3.4
H21 -1.170 -3.052 0.942 -1.111 -2.977 0.879 3.0 173.7 -204.3 13.0
H22 -1.454 1.586 -2.275 -1.473 1.517 -2.243 132.4 13.4 16.6 -1.5
H23 0.007 2.261 -1.607 -0.081 2.311 -1.538 94.7 275.7 224.4 10.5
H24 1.362 1.500 -3.397 1.365 1.449 -3.391 55.4 15.3 -16.7 -0.4
H25 -0.092 0.621 -4.091 -0.037 0.632 -4.099 98.9 157.9 113.4 3.1

Sum of the work: 223.7 kJ/mol. Energy above the relaxed shape: 221.6 kJ/mol